## Computed heats of reaction (gas phase, 298.15 K, ±3 kJ/mol)

reaction	type	ΔH (kJ/mol)	Gibbs energy of reaction (kJ/mol)
NC1CCC(c2cccs2)CC1 + chlorine, ClCl = NC1CCC(c2cc(Cl)cs2)CC1 + hydrogen chloride, Cl	chlorination of the aromatic ring	-117	-115
aminocyclohexane, NC1CCCCC1 + chlorine, ClCl = NC1CCCC(Cl)C1 + hydrogen chloride, Cl	chlorination of a saturated carbon	-134	-132
NCC1CCC(B(O)O)CC1 + chlorine, ClCl = NC(Cl)C1CCC(B(O)O)CC1 + hydrogen chloride, Cl	chlorination of a saturated carbon	-152	-148
NCC1CCC(C(=O)O)CC1 + methylamine, CN = CNC(=O)C1CCC(CN)CC1 + water, O	condensation of the acid with methylamine	-26	-24
NCC1CCC(C(N)=O)CC1 + water, O = ammonia, N + NCC1CCC(C(=O)O)CC1	hydrolysis of the C(=O)-N bond	2	5
NCC1CCC(CO)CC1 + methane, C = CC1CCC(CO)CC1 + methylamine, CN	exchange of groups with methane	17	9
NCC1CCC(Oc2ccccc2)CC1 + chlorine, ClCl = NCC1CCC(Oc2ccccc2)C(Cl)C1 + hydrogen chloride, Cl	chlorination of a saturated carbon	-124	-120
NCC1CCC(S)CC1 + methane, C = CC1CCC(S)CC1 + methylamine, CN	exchange of groups with methane	18	10
NCC1CCC([N+](=O)[O-])CC1 + chlorine, ClCl = NCC1CCC(Cl)([N+](=O)[O-])CC1 + hydrogen chloride, Cl	chlorination of a saturated carbon	-112	-108
NCC1CCC(c2ccccc2)CC1 + chlorine, ClCl = NC(Cl)C1CCC(c2ccccc2)CC1 + hydrogen chloride, Cl	chlorination of a saturated carbon	-152	-147
aminomethylcyclohexane, NCC1CCCCC1 + methane, C = methylcyclohexane, CC1CCCCC1 + methylamine, CN	exchange of groups with methane	17	10